# Interaction energies (calculated, isolated molecules, molecules kept rigid in the shapes that they have in contact, zero with the same shapes far apart, ±0.1 kcal/mol)

## FC/C=C/Br and CC(=O)O (acetic acid), F···H

distance (Å)	interaction energy (kcal/mol)
1.44	-1.8
1.64	-6.8
1.84	-7.8
2.04	-7.3
2.24	-6.3
2.54	-4.8
2.84	-3.5
3.34	-2.1
3.84	-1.3
4.84	-0.6
5.84	-0.3
7.84	-0.1

## F (hydrogen fluoride) and CBr (bromomethane), H···Br

distance (Å)	interaction energy (kcal/mol)
1.99	-1.3
2.19	-4.0
2.39	-4.6
2.59	-4.2
2.79	-3.6
3.09	-2.7
3.39	-1.9
3.89	-1.1
4.39	-0.7
5.39	-0.3
6.39	-0.1
8.39	0.0